# Reaction energies (computed, isolated molecules, 298.15 K, machine-learned potential, ±0.7 kcal/mol)

reaction                                                                                                             reaction enthalpy (kcal/mol)  Gibbs energy of reaction (kcal/mol)
O=[N+]([O-])c1ocnc1Cc1snnc1S + nitric acid, O[N+](=O)[O-] ⇌ O=[N+]([O-])c1nc(Cc2snnc2S)c([N+](=O)[O-])o1 + water, O  -14.7                         -13.5
O=[N+]([O-])c1onnc1Cl + 3 hydrogen, [H][H] ⇌ Nc1onnc1Cl + 2 water, O                                                 -128.8                        -125.6
OB(O)C#CCc1cn[nH]n1 + methane, C ⇌ dihydroxyborylacetylene, C#CB(O)O + CCc1cn[nH]n1                                  5.4                           3.4